Computed conformers (gas phase, atoms numbered as in the SMILES, hydrogens last, ±0.4 kJ/mol):

C[Si](C)(C)c1cccc(/C=C\OC(F)(F)F)c1

conformer,shape,energy above the lowest (kJ/mol)
1,C1-Si2-C5-C6 174°; C8-C9-C10-C11 175°; C10-C11-O12-C13 -176°; C11-O12-C13-F14 180°,0.0
2,C1-Si2-C5-C6 108°; C8-C9-C10-C11 174°; C10-C11-O12-C13 -168°; C11-O12-C13-F14 -180°,0.2
3,C1-Si2-C5-C6 173°; C8-C9-C10-C11 167°; C10-C11-O12-C13 -169°; C11-O12-C13-F14 -61°,0.4
4,C1-Si2-C5-C6 -178°; C8-C9-C10-C11 3°; C10-C11-O12-C13 177°; C11-O12-C13-F14 -60°,0.4

Cc1conc1/N=C(/[C@@H]1Oc2nnncc2[C@H]1O)S(N)(=O)=O

conformer,shape,energy above the lowest (kJ/mol)
1,N5-C6-N7-C8 -58°; N7-C8-C9-O10 6°; C16-C17-O18-H30 177°; N7-C8-S19-N20 69°; C8-S19-N20-H31 -56°; hydrogen bond O18-H···O21 2.13 Å; hydrogen bond N20-H···N5 2.02 Å,0.0
2,N5-C6-N7-C8 53°; N7-C8-C9-O10 21°; C16-C17-O18-H30 44°; N7-C8-S19-N20 -71°; C8-S19-N20-H31 -77°; hydrogen bond N20-H···N5 2.05 Å,5.0
3,N5-C6-N7-C8 -59°; N7-C8-C9-O10 21°; C16-C17-O18-H30 85°; N7-C8-S19-N20 79°; C8-S19-N20-H31 -61°; hydrogen bond N20-H···N5 2.17 Å,9.7
4,N5-C6-N7-C8 -57°; N7-C8-C9-O10 26°; C16-C17-O18-H30 -169°; N7-C8-S19-N20 -17°; C8-S19-N20-H31 87°; hydrogen bond O18-H···O21 2.22 Å,17.9

Cc1conc1/N=C(\[C@@H]1Oc2nnncc2[C@@H]1O)S(N)(=O)=O

conformer,shape,energy above the lowest (kJ/mol)
1,N5-C6-N7-C8 67°; N7-C8-C9-O10 30°; C16-C17-O18-H30 -44°; N7-C8-S19-N20 55°; C8-S19-N20-H31 61°; hydrogen bond O18-H···N5 1.96 Å,0.0
2,N5-C6-N7-C8 68°; N7-C8-C9-O10 33°; C16-C17-O18-H30 -44°; N7-C8-S19-N20 39°; C8-S19-N20-H31 -64°; hydrogen bond O18-H···N5 1.94 Å,0.5
3,N5-C6-N7-C8 67°; N7-C8-C9-O10 36°; C16-C17-O18-H30 -45°; N7-C8-S19-N20 134°; C8-S19-N20-H31 -94°; hydrogen bond O18-H···N5 1.92 Å,11.0
4,N5-C6-N7-C8 -34°; N7-C8-C9-O10 -145°; C16-C17-O18-H30 -49°; N7-C8-S19-N20 -24°; C8-S19-N20-H31 64°; hydrogen bond O18-H···O21 1.96 Å,14.2